## Calculated enthalpies of homolysis (isolated molecules, 298.15 K, ±0.02 eV)

### NCC1CCC(=O)C(C=O)C1

bond: radicals formed | enthalpy of homolysis (eV)
N-H: [NH]CC1CCC(=O)C(C=O)C1 + [H] (hydrogen atom) | 4.304
C-H: NCC1[CH]CC(=O)C(C=O)C1 + [H] (hydrogen atom) | 4.299
C-H: NCC1[CH]C(C=O)C(=O)CC1 + [H] (hydrogen atom) | 4.294
C-H: NC[C]1CCC(=O)C(C=O)C1 + [H] (hydrogen atom) | 4.241
C-H: N[CH]C1CCC(=O)C(C=O)C1 + [H] (hydrogen atom) | 4.004
C-H: NCC1CCC(=O)C([C]=O)C1 + [H] (hydrogen atom) | 3.939
C-H: NCC1C[CH]C(=O)C(C=O)C1 + [H] (hydrogen atom) | 3.920
C-N: [NH2] (amino radical) + [CH2]C1CCC(=O)C(C=O)C1 | 3.732
C-H: NCC1CCC(=O)[C](C=O)C1 + [H] (hydrogen atom) | 3.672
C-C: [CH2]N + O=CC1C[CH]CCC1=O | 3.555
C-C: NCC1C[CH]C(=O)CC1 + [CH]=O (formyl radical) | 3.188

### NS(=O)(=O)c1c[nH]cn1

C-H: NS(=O)(=O)c1[c][nH]cn1 + [H] (hydrogen atom) | 5.329
C-H: NS(=O)(=O)c1c[nH][c]n1 + [H] (hydrogen atom) | 5.106
N-H: [NH]S(=O)(=O)c1c[nH]cn1 + [H] (hydrogen atom) | 4.659
N-H: NS(=O)(=O)C1=C[N]C=N1 + [H] (hydrogen atom) | 4.305
C-S: N[S](=O)=O + [c]1c[nH]cn1 | 3.880
N-S: [NH2] (amino radical) + O=[S](=O)c1c[nH]cn1 | 3.418